Enthalpies of homolysis of CSC1CCCC(O)C1, computed (isolated molecules, 298.15 K, ±2 kJ/mol)

| bond | radicals formed | enthalpy of homolysis (kJ/mol) |
| --- | --- | --- |
| C-S | [CH3] (methyl radical) + OC1CCCC([S])C1 | 309 |
| C-S | C[S] + OC1C[CH]CCC1 | 303 |
| C-O | CSC1C[CH]CCC1 + [OH] (hydroxyl radical) | 401 |
| C-H | [CH2]SC1CCCC(O)C1 + [H] (hydrogen atom) | 391 |
| C-H | CS[C]1CCCC(O)C1 + [H] (hydrogen atom) | 383 |
| C-H | CSC1[CH]CCC(O)C1 + [H] (hydrogen atom) | 418 |
| C-H | CSC1C[CH]CC(O)C1 + [H] (hydrogen atom) | 412 |
| C-H | CSC1CC[CH]C(O)C1 + [H] (hydrogen atom) | 417 |
| C-H | CSC1CCC[C](O)C1 + [H] (hydrogen atom) | 394 |
| O-H | CSC1CCCC([O])C1 + [H] (hydrogen atom) | 440 |
| C-H | CSC1[CH]C(O)CCC1 + [H] (hydrogen atom) | 416 |